# Computed isomers (isolated molecules, 298.15 K)

## C8H15NO2 (±0.2 kcal/mol)

isomer,relative enthalpy (kcal/mol)
CC(=O)CN(C)/C=C/CCO,0.0
CC(=O)CN(C)/C=C\CCO,1.9

## C5H12NO2PS (±0.5 kcal/mol)

isomer,relative enthalpy (kcal/mol)
CP(C)(=O)CC(=O)NCS,0.0
CSN[C@H](C(=O)O)P(C)C,46.8
CP(C)CC(=N)S(C)(=O)=O,63.5
CP(C)/C(C[S@](C)=O)=N\O,100.9

## C17H19N3O2S (±0.3 kcal/mol)

isomer,relative enthalpy (kcal/mol)
c1cnc2cc(CO[C@H]3S[C@@H]4OCN[C@H]5CCC[C@]435)cnc2c1,0.0
c1cnc2cc(CO[C@H]3S[C@H]4OCN[C@@H]5CCC[C@]534)cnc2c1,0.8
c1cnc2cc(CO[C@H]3S[C@H]4OCN[C@H]5CCC[C@@]354)cnc2c1,7.9

## C2HClF2N4 (±0.4 kcal/mol)

isomer,relative enthalpy (kcal/mol)
FC(F)n1nnc(Cl)n1,0.0
FC(F)n1nnnc1Cl,2.5

## C18H24N2O3S (±0.3 kcal/mol)

isomer,relative enthalpy (kcal/mol)
C(=C/[C@H]1CC[C@H](O[C@@H]2CCCOC2)[C@H]2O[C@H]21)/CSc1cccnn1,0.0
C(=C/[C@H]1CC[C@H](O[C@H]2CCCOC2)[C@H]2O[C@H]21)/CSc1cccnn1,3.1

## C7H9NOS (±0.5 kcal/mol)

isomer,relative enthalpy (kcal/mol)
CSc1ccc(CO)nc1,0.0
COc1ccc(SC)nc1,7.6

## C8H15NO (±0.5 kcal/mol)

isomer,relative enthalpy (kcal/mol)
CC(C)(CC(N)=O)C1CC1,0.0
C1CN[C@H]2COCC[C@@H]2C1,3.7
CC(=O)[C@H]1CCCNCC1,4.3
C1C[C@H]2CCNCO[C@H]2C1,6.8
CC(C)[C@H]1CNC[C@@H]1C=O,7.2
C=CCC(=O)N(C)CCC,7.6
C1CC[C@H]2OCC[C@H]2NC1,9.6
CC(C)(C)CC(=N)[C@H]1CO1,28.1

## C13H21NO3 (±0.3 kcal/mol)

isomer,relative enthalpy (kcal/mol)
C=C(C(C)C)[C@]12COC[C@](/C=N/O)(CO)[C@H]1C2,0.0
C=C(C(C)C)[C@]12COC[C@](/C=N\O)(CO)[C@H]1C2,2.6